Calculated reaction thermochemistry (isolated molecules, 298.15 K, ±0.04 eV)

reaction: type, ΔH (eV)
C=CC(SC=Cc1ccc(OC)cc1)C(C)=O + Br ⇌ COc1ccc(C=CSC(C(C)=O)C(C)Br)cc1: addition of hydrogen bromide to the C=C bond, -0.903
C=CC(SC=Cc1ccc(OC)cc1)P(C)C + C ⇌ C=CSC(C=C)P(C)C + COc1ccc(C)cc1: exchange of groups with methane, 0.353
C=CC(SC=Cc1ccc([N+](=O)[O-])cc1)P(C)C + BrBr ⇌ C=CC(SC(Br)C(Br)c1ccc([N+](=O)[O-])cc1)P(C)C: addition of bromine to the C=C bond, -0.992
C=CC(SC=Cc1ccco1)C(N)=O + O ⇌ C=CC(SC=Cc1ccco1)C(=O)O + N: hydrolysis of the C(=O)-N bond, 0.110